## Enthalpies of isomers (computed, isolated molecules, 298.15 K, ±0.6 kcal/mol)

### C13H12N2O3S

isomer: ΔH relative to the lowest isomer listed (kcal/mol)
- CS(=O)(=O)c1cnncc1C(=O)Cc1ccccc1: 0.0
- C=Cc1cc(S(C)(=O)=O)ccc1Oc1cccnn1: 10.1
- Nc1ccc([N+](=O)[O-])c(CSc2cccc(O)c2)c1: 15.8
- C#Cc1cnc(S(=O)(=O)CC=C)c(C=C)c1/C=N/O: 80.0

### C6H7NOS

- CC(=O)c1csc(C)n1: 0.0
- CC(=O)c1sncc1C: 6.0
- c1nc2c(o1)CSCC2: 10.6
- c1nc2c(o1)CCCS2: 12.0
- c1snc2c1OCCC2: 14.5
- Oc1nc(C2CC2)cs1: 23.4
- C=Cc1csc(OC)n1: 24.4
- Cc1sccc1/C=N/O: 41.2
- C=Cc1cc(SC)no1: 49.2
- C=Cc1cc(SC)on1: 51.4
- CC(=O)NC#C[C@H]1CS1: 51.8
- Sc1cc(C2CC2)on1: 56.8